# Computed bond dissociation enthalpy by substituent (isolated molecules, 298.15 K, machine-learned potential, ±0.4 kcal/mol)

substituent,molecule,product,bond dissociation enthalpy (kcal/mol)
2-thienyl,FC(F)C(Cl)CCc1cccs1,FC(F)C(Cl)C[CH]c1cccs1 + [H],86.5
ethynyl,C#CCCC(Cl)C(F)F,C#C[CH]CC(Cl)C(F)F + [H],90.2
amino,NCCC(Cl)C(F)F,N[CH]CC(Cl)C(F)F + [H],92.3
methylthio,CSCCC(Cl)C(F)F,CS[CH]CC(Cl)C(F)F + [H],93.0
fluoro,FCCC(Cl)C(F)F,F[CH]CC(Cl)C(F)F + [H],100.4
H,CCC(Cl)C(F)F,[CH2]CC(Cl)C(F)F + [H],102.0